Acidities (calculated, gas phase, 298.15 K, from a machine-learned potential, ±0.6 kcal/mol)

CC(C)c1ccnc(S(C)(=O)=O)c1

ion formed                      atom  deprotonation enthalpy (kcal/mol)
[CH2-]S(=O)(=O)c1cc(C(C)C)ccn1  C     364.4

CCCNC(=O)c1cccc(OC(C)=O)c1

ion formed                       atom  deprotonation enthalpy (kcal/mol)
CCC[N-]C(=O)c1cccc(OC(C)=O)c1    N     349.3
[CH2-]C(=O)Oc1cccc(C(=O)NCCC)c1  C     356.0

C=CC1CC(F)OC1=O

ion formed          atom  deprotonation enthalpy (kcal/mol)
C=C[C-]1CC(F)OC1=O  C     344.1